Isomers (computed, isolated molecules, 298.15 K)

C9H14O2 (±0.5 kcal/mol):

| isomer | ΔH relative to the lowest isomer listed (kcal/mol) |
| --- | --- |
| C=C(C)C/C(O)=C/CC(C)=O | 0.0 |
| CC(=O)C/C(O)=C/C1CCC1 | 8.9 |
| CC(=O)C/C=C(\O)CC1CC1 | 9.2 |

C8H14OS2 (±0.2 kcal/mol):

| isomer | ΔH relative to the lowest isomer listed (kcal/mol) |
| --- | --- |
| C1C[C@H]2SCSCC[C@@H]2CO1 | 0.0 |
| C1C[C@H]2SCSCC[C@H]2CO1 | 0.9 |

C4H8O3S2 (±0.19 kcal/mol):

| isomer | ΔH relative to the lowest isomer listed (kcal/mol) |
| --- | --- |
| CS(=O)(=O)C/C(O)=C/S | 0.0 |
| CS(=O)(=O)C/C(O)=C\S | 1.7 |

C12H12N2 (±0.2 kcal/mol):

| isomer | ΔH relative to the lowest isomer listed (kcal/mol) |
| --- | --- |
| C=CC[N@]1C[C@H]1c1ccc(C#N)cc1 | 0.0 |
| C=CC[N@]1C[C@@H]1c1ccc(C#N)cc1 | 4.0 |